Reaction thermochemistry (computed, isolated molecules, 298.15 K, ±1.1 kcal/mol)

reaction	heat of reaction (kcal/mol)
O=C(Oc1nnc(C(=O)n2nnc(Cl)n2)o1)c1cc[nH]n1 + nitric acid, O[N+](=O)[O-] ⇌ O=C(Oc1nnc(C(=O)n2nnc(Cl)n2)o1)c1n[nH]cc1[N+](=O)[O-] + water, O	-18.6
O=C(Oc1nncnc1S)C(F)(F)c1nnc(Br)nc1Cl + chlorine, ClCl ⇌ O=C(Oc1nnc(Cl)nc1S)C(F)(F)c1nnc(Br)nc1Cl + hydrogen chloride, Cl	-27.5
O=C(Oc1nncs1)c1nccc2ccnnc12 + nitric acid, O[N+](=O)[O-] ⇌ O=C(Oc1nncs1)c1ncc([N+](=O)[O-])c2ccnnc12 + water, O	-23.3
O=C(Oc1nnno1)C1CCCCO1 + water, O ⇌ O=C(O)C1CCCCO1 + Oc1nnno1	-9.6